# Calculated reaction enthalpies from bond strengths (isolated molecules, 298.15 K, bond dissociation enthalpies in kcal/mol, ±0.5 kcal/mol)

COC[SiH2]C(C)=O + N (ammonia) → CN (methylamine) + CC(=O)[SiH2]CO
Broken: C-O in COC[SiH2]C(C)=O 76.5, N-H in N (ammonia) 107.2
Formed: C-N in CN (methylamine) 84.2, O-H in CC(=O)[SiH2]CO 99.2
ΔH = 183.7 - 183.4 = 0.3 kcal/mol